Calculated vibrations (gas phase, harmonic)

**CC(=O)Nc1cccc(F)c1, C8H8FNO**

Vibrational wavenumbers, cm⁻¹: 28, 46, 78, 151, 238, 253, 307, 339, 450, 460, 522, 524, 540, 596, 632, 674, 695, 774, 784, 879, 910, 963, 975, 979, 1017, 1030, 1058, 1103, 1168, 1190, 1264, 1285, 1311, 1353, 1403, 1472, 1486, 1498, 1521, 1572, 1652, 1663, 1767, 3053, 3127, 3171, 3175, 3203, 3226, 3262, 3639
Zero-point energy: 92.2 kcal/mol
Entropy at 298.15 K (vibrations below 60 cm^-1 counted as 60): 416.3 J/(mol K)
Rotational constants (GHz): 2.292, 0.670, 0.520

**CC(=O)Oc1cccc(-c2ccccc2)c1, C14H12O2**

Vibrational wavenumbers, cm⁻¹: 32, 48, 57, 79, 86, 102, 144, 256, 271, 287, 332, 357, 413, 423, 474, 518, 538, 588, 607, 624, 627, 685, 706, 712, 739, 773, 807, 862, 869, 902, 916, 939, 947, 991, 991, 1007, 1015, 1020, 1030, 1047, 1070, 1071, 1102, 1106, 1173, 1180, 1202, 1211, 1251, 1291, 1317, 1325, 1342, 1359, 1409, 1455, 1480, 1487, 1489, 1517, 1543, 1622, 1639, 1650, 1658, 1821, 3067, 3142, 3178, 3180, 3184, 3187, 3190, 3198, 3201, 3208, 3213, 3215
Zero-point energy: 139.7 kcal/mol
Entropy at 298.15 K (vibrations below 60 cm^-1 counted as 60): 495.0 J/(mol K)
Rotational constants (GHz): 1.042, 0.294, 0.239

**CC(=O)Oc1cccc(F)c1, C8H7FO2**

Vibrational wavenumbers, cm⁻¹: 7, 59, 91, 106, 239, 268, 310, 345, 463, 476, 518, 538, 582, 604, 675, 697, 768, 795, 864, 893, 920, 979, 987, 1023, 1032, 1071, 1094, 1150, 1178, 1247, 1288, 1300, 1336, 1410, 1480, 1487, 1488, 1526, 1655, 1656, 1826, 3068, 3143, 3185, 3201, 3218, 3225, 3227
Zero-point energy: 83.9 kcal/mol
Entropy at 298.15 K (vibrations below 60 cm^-1 counted as 60): 414.4 J/(mol K)
Rotational constants (GHz): 2.551, 0.640, 0.563

**CC(=O)Oc1cccc(S)c1, C8H8O2S**

Vibrational wavenumbers, cm⁻¹: 30, 59, 87, 96, 100, 189, 240, 268, 328, 396, 435, 444, 536, 560, 600, 675, 688, 715, 793, 857, 882, 905, 937, 951, 987, 1018, 1032, 1071, 1100, 1129, 1181, 1241, 1250, 1300, 1340, 1410, 1464, 1480, 1487, 1514, 1634, 1641, 1824, 2719, 3068, 3143, 3185, 3188, 3202, 3214, 3218
Zero-point energy: 88.4 kcal/mol
Entropy at 298.15 K (vibrations below 60 cm^-1 counted as 60): 441.3 J/(mol K)
Rotational constants (GHz): 1.804, 0.566, 0.454